# Conformers of N#Cc1ncccc1CN (calculated, isolated molecules, atoms numbered as in the SMILES, hydrogens last, from a machine-learned potential, ±0.004 eV)

| conformer | shape | ΔE (eV) |
| --- | --- | --- |
| 1 | C7-C8-C9-N10 -27°; C8-C9-N10-H16 -75° | 0.000 |
| 2 | C7-C8-C9-N10 -108°; C8-C9-N10-H16 51° | 0.006 |
| 3 | C7-C8-C9-N10 -102°; C8-C9-N10-H16 -169° | 0.069 |